**Reaction thermochemistry, computed (gas phase, 298.15 K, ±2 kJ/mol)**

reaction: type | reaction enthalpy (kJ/mol) | ΔG (kJ/mol) | log10 K
- NC(=O)CC=C=O + methane (C) = ketene (C=C=O) + CCC(N)=O: exchange of groups with methane | -1 | -6 | 1.0
- NC(=O)CC=C=O + chlorine (ClCl) = NC(=O)C(Cl)C=C=O + hydrogen chloride (Cl): chlorination of a saturated carbon | -117 | -111 | 19.4
- NC(=O)CC=C=O + water (O) = ammonia (N) + O=C=CCC(=O)O: hydrolysis of the C(=O)-N bond | 3 | 6 | -1.0
- NC(=O)CC=C=O + methane (C) = CCC=C=O + formamide (NC=O): exchange of groups with methane | 31 | 24 | -4.1
- O=C1OCC1Br + ammonia (N) = NC1COC1=O + hydrogen bromide (Br): exchange of bromine for amino | 0 | 2 | -0.4
- O=C1OCC1Br + hydrogen chloride (Cl) = O=C1OCC1Cl + hydrogen bromide (Br): exchange of bromine for chlorine | 9 | 9 | -1.6
- O=C1OCC1Br + chlorine (ClCl) = O=C1OCC1(Cl)Br + hydrogen chloride (Cl): chlorination of a saturated carbon | -100 | -98 | 17.2
- O=C1OCC1Br + chlorine (ClCl) = O=C1OC(Cl)C1Br + hydrogen chloride (Cl): chlorination of a saturated carbon | -121 | -119 | 20.9
- CC(C)c1coc(N)c1 + nitric acid (O[N+](=O)[O-]) = CC(C)c1coc(N)c1[N+](=O)[O-] + water (O): nitration of the aromatic ring with nitric acid | -149 | -139 | 24.3
- CC(C)c1coc(N)c1 + nitric acid (O[N+](=O)[O-]) = CC(C)c1cc(N)oc1[N+](=O)[O-] + water (O): nitration of the aromatic ring with nitric acid | -122 | -114 | 20.0
- CC(C)c1coc(N)c1 + chlorine (ClCl) = CC(C)c1coc(N)c1Cl + hydrogen chloride (Cl): chlorination of the aromatic ring | -116 | -112 | 19.7
- CC(C)c1coc(N)c1 + chlorine (ClCl) = CC(CCl)c1coc(N)c1 + hydrogen chloride (Cl): chlorination of a saturated carbon | -121 | -119 | 20.9
- C1Cc2[nH]nnc21 + chlorine (ClCl) = ClC1Cc2[nH]nnc21 + hydrogen chloride (Cl): chlorination of a saturated carbon | -119 | -117 | 20.5
- C1Cc2[nH]nnc21 + chlorine (ClCl) = ClC1Cc2nn[nH]c21 + hydrogen chloride (Cl): chlorination of a saturated carbon | -118 | -116 | 20.3
- C1NC2SCCC2CO1 + chlorine (ClCl) = ClC12CCSC1NCOC2 + hydrogen chloride (Cl): chlorination of a saturated carbon | -141 | -138 | 24.2
- C1NC2SCCC2CO1 + hydrogen peroxide (OO) = O=S1CCC2COCNC21 + water (O): oxidation of the sulfur atom with hydrogen peroxide | -212 | -207 | 36.2
- C1NC2SCCC2CO1 + chlorine (ClCl) = ClC12NCOCC1CCS2 + hydrogen chloride (Cl): chlorination of a saturated carbon | -132 | -131 | 23.0
- NC=CC=CN + hydrogen chloride (Cl) = NC=CC(Cl)CN: addition of hydrogen chloride to the C=C bond | -26 | 13 | -2.3
- NC=CC=CN + hydrogen ([H][H]) = NC=CCCN: hydrogenation of the C=C bond | -83 | -49 | 8.5
- NC=CC=CN + bromine (BrBr) = NC=CC(Br)C(N)Br: addition of bromine to the C=C bond | -104 | -61 | 10.6
- CN(C)C=CCC(=O)O + hydrogen chloride (Cl) = CN(C)CC(Cl)CC(=O)O: addition of hydrogen chloride to the C=C bond | -47 | 0 | 0.1
- CN(C)C=CCC(=O)O + water (O) = CN(C)CC(O)CC(=O)O: addition of water to the C=C bond | -38 | 15 | -2.6
- CN(C)C=CCC(=O)O + chlorine (ClCl) = CN(C=CCC(=O)O)CCl + hydrogen chloride (Cl): chlorination of a saturated carbon | -140 | -137 | 24.1
- CN(C)C=CCC(=O)O + water (O) = CN(C)C(O)CCC(=O)O: addition of water to the C=C bond | -48 | 3 | -0.5
- COC1CCNC1NN + chlorine (ClCl) = COC1(Cl)CCNC1NN + hydrogen chloride (Cl): chlorination of a saturated carbon | -141 | -135 | 23.7
- COC1CCNC1NN + chlorine (ClCl) = COC1CC(Cl)NC1NN + hydrogen chloride (Cl): chlorination of a saturated carbon | -144 | -141 | 24.6
- COc1nnn[nH]1 + chlorine (ClCl) = ClCOc1nnn[nH]1 + hydrogen chloride (Cl): chlorination of a saturated carbon | -114 | -112 | 19.6
- CC(=O)C1C=COC1 + methane (C) = ethane (CC) + O=CC1C=COC1: exchange of groups with methane | 42 | 40 | -7.0
- CC(=O)C1C=COC1 + hydrogen ([H][H]) = CC(O)C1C=COC1: hydrogenation of the C=O bond | -65 | -25 | 4.3
- CC(=O)C1C=COC1 + hydrogen bromide (Br) = CC(=O)C1COC(Br)C1: addition of hydrogen bromide to the C=C bond | -73 | -28 | 4.8
- CC(=O)C1C=COC1 + bromine (BrBr) = CC(=O)C1COC(Br)C1Br: addition of bromine to the C=C bond | -118 | -70 | 12.3
- FC(F)CCCCCl + methane (C) = CCCCCCl + FCF: exchange of groups with methane | 40 | 32 | -5.6
- FC(F)CCCCCl + methane (C) = CCC(F)F + CCCCl: exchange of groups with methane | 9 | 1 | -0.2
- FC(F)CCCCCl + water (O) = OCCCCC(F)F + hydrogen chloride (Cl): exchange of chlorine for hydroxyl | 26 | 27 | -4.8
- FC(F)CCCCCl = C=CCCC(F)F + hydrogen chloride (Cl): loss of hydrogen chloride | 62 | 17 | -3.1
- C=C(C)N1C=CC=CC1 + hydrogen ([H][H]) = C=C(C)N1C=CCCC1: hydrogenation of the C=C bond | -106 | -69 | 12.1
- C=C(C)N1C=CC=CC1 + hydrogen chloride (Cl) = CC(CCl)N1C=CC=CC1: addition of hydrogen chloride to the C=C bond | -31 | 13 | -2.2
- C=C(C)N1C=CC=CC1 + hydrogen bromide (Br) = CC(CBr)N1C=CC=CC1: addition of hydrogen bromide to the C=C bond | -40 | 4 | -0.7
- C=C(C)N1C=CC=CC1 + water (O) = CC(C)(O)N1C=CC=CC1: addition of water to the C=C bond | -44 | 5 | -0.8